Electron affinities of radicals, computed (gas phase, 298.15 K, ±0.02 eV):

{"radical": "CC(=O)OC(=O)CC[NH]", "anion": "CC(=O)OC(=O)CC[NH-]", "electron_affinity_ev": 1.529}
{"radical": "O=C(O)[CH]OC(F)(F)F", "anion": "O=C(O)[CH-]OC(F)(F)F", "electron_affinity_ev": 2.193}
{"radical": "C=C[CH]C(=O)OC(C)=O", "anion": "C=C[CH-]C(=O)OC(C)=O", "electron_affinity_ev": 2.361}
{"radical": "CC(=O)OC(=O)[CH]CN", "anion": "CC(=O)OC(=O)[CH-]CN", "electron_affinity_ev": 2.521}
{"radical": "[CH2]C(=O)OC(=O)CCN", "anion": "[CH2-]C(=O)OC(=O)CCN", "electron_affinity_ev": 2.575}
{"radical": "[CH2]C(=O)OC(=O)CC=C", "anion": "C=CCC(=O)OC([CH2-])=O", "electron_affinity_ev": 2.608}
{"radical": "[O]C(=O)COC(F)(F)F", "anion": "O=C([O-])COC(F)(F)F", "electron_affinity_ev": 4.055}